Calculated heats of reaction (isolated molecules, 298.15 K, ±2 to 5 kJ/mol)

reaction: type | ΔH (kJ/mol) | ΔG (kJ/mol) | log10 K
CC(=O)Nc1ncc(S(C)(=O)=O)nc1[N+](=O)[O-] + water, O ⇌ CC(=O)Nc1cnc(S(C)(=O)=O)cn1 + nitric acid, O[N+](=O)[O-]: reverse of the nitration of the aromatic ring with nitric acid | 86 | 77 | -13.4
CC(=O)Nc1cnc(S(=O)(=O)CCl)cn1 + hydrogen chloride, Cl ⇌ CC(=O)Nc1cnc(S(C)(=O)=O)cn1 + chlorine, ClCl: reverse of the chlorination of a saturated carbon | 97 | 94 | -16.4
N#CCC(Br)CC=O ⇌ N#CC=CCC=O + hydrogen bromide, Br: reverse of the addition of hydrogen bromide to the C=C bond | 65 | 19 | -3.3
N#CC1CC=CCC1CC=O ⇌ N#CC=CCC=O + 1,3-butadiene, C=CC=C: reverse of the Diels-Alder reaction with 1,3-butadiene | 166 | 104 | -18.2
O=[N+]([O-])c1ncc(F)cc1S + water, O ⇌ Fc1cncc(S)c1 + nitric acid, O[N+](=O)[O-]: reverse of the nitration of the aromatic ring with nitric acid | 107 | 100 | -17.5
O=[N+]([O-])c1c(F)cncc1S + water, O ⇌ Fc1cncc(S)c1 + nitric acid, O[N+](=O)[O-]: reverse of the nitration of the aromatic ring with nitric acid | 84 | 77 | -13.5
COC(=O)CC(Cl)c1ccccc1 + hydrogen chloride, Cl ⇌ COC(=O)CCc1ccccc1 + chlorine, ClCl: reverse of the chlorination of a saturated carbon | 121 | 119 | -20.9
COC(=O)C(Cl)Cc1ccccc1 + hydrogen chloride, Cl ⇌ COC(=O)CCc1ccccc1 + chlorine, ClCl: reverse of the chlorination of a saturated carbon | 113 | 110 | -19.4
CCc1c(C(F)F)c([N+](=O)[O-])cc2c1C(F)CC(C)C(S)C2 + water, O ⇌ CCc1c(C(F)F)ccc2c1C(F)CC(C)C(S)C2 + nitric acid, O[N+](=O)[O-]: reverse of the nitration of the aromatic ring with nitric acid | 92 | 88 | -15.3
CCc1c(C(F)F)ccc2c1C(F)C(Cl)C(C)C(S)C2 + hydrogen chloride, Cl ⇌ CCc1c(C(F)F)ccc2c1C(F)CC(C)C(S)C2 + chlorine, ClCl: reverse of the chlorination of a saturated carbon | 114 | 111 | -19.5
CC(C)(CCl)COC(=O)OCC=O + hydrogen chloride, Cl ⇌ CC(C)(C)COC(=O)OCC=O + chlorine, ClCl: reverse of the chlorination of a saturated carbon | 118 | 114 | -20.0
CC(C)(C)COC(=O)OCC=NO + water, O ⇌ CC(C)(C)COC(=O)OCC=O + hydroxylamine, NO: reverse of the oxime formation | 54 | 51 | -9.0
Cc1ccc(C=CC=CN)cc1Cl + hydrogen chloride, Cl ⇌ Cc1ccc(C=CC=CN)cc1 + chlorine, ClCl: reverse of the chlorination of the aromatic ring | 129 | 124 | -21.7
Cc1ccc(C=CC2CC=CCC2N)cc1 ⇌ Cc1ccc(C=CC=CN)cc1 + 1,3-butadiene, C=CC=C: reverse of the Diels-Alder reaction with 1,3-butadiene | 133 | 70 | -12.2
CC1(Oc2ccc(Cl)cc2)OCCO1 + hydrogen chloride, Cl ⇌ CC1(Oc2ccccc2)OCCO1 + chlorine, ClCl: reverse of the chlorination of the aromatic ring | 122 | 120 | -21.0
ClCC1(Oc2ccccc2)OCCO1 + hydrogen chloride, Cl ⇌ CC1(Oc2ccccc2)OCCO1 + chlorine, ClCl: reverse of the chlorination of a saturated carbon | 111 | 108 | -19.0